# Calculated conformers (isolated molecules, atoms numbered as in the SMILES, hydrogens last, from a machine-learned potential, ±0.4 kJ/mol)

## CC(=O)N[C@H]1NC(=O)[C@@H]1S(C)(=O)=O

conformer: shape, ΔE (kJ/mol)
- 1: C1-C2-N4-C5 173°; C2-N4-C5-N6 68°; C7-C9-S10-C11 64°, 0.00
- 2: C1-C2-N4-C5 -12°; C2-N4-C5-N6 163°; C7-C9-S10-C11 67°, 6.07
- 3: C1-C2-N4-C5 177°; C2-N4-C5-N6 169°; C7-C9-S10-C11 -169°, 7.35

## CS[C@H]1CCC[C@]2(/N=C/c3cccc(CO)c3)CCC[C@@H]12

- 1: C1-S2-C3-C4 82°; C6-C7-N8-C9 -66°; N8-C9-C10-C11 179°; C13-C14-C15-O16 51°; C14-C15-O16-H38 57°; S2 on C3 axial; N8 on C7 axial; C18 on C7 equatorial; C20 on C21 equatorial, 0.00
- 2: C1-S2-C3-C4 82°; C6-C7-N8-C9 -67°; N8-C9-C10-C11 -3°; C13-C14-C15-O16 131°; C14-C15-O16-H38 -56°; S2 on C3 axial; N8 on C7 axial; C18 on C7 equatorial; C20 on C21 equatorial, 1.70
- 3: C1-S2-C3-C4 82°; C6-C7-N8-C9 -62°; N8-C9-C10-C11 -1°; C13-C14-C15-O16 -123°; C14-C15-O16-H38 54°; S2 on C3 axial; N8 on C7 axial; C18 on C7 equatorial; C20 on C21 equatorial, 1.75
- 4: C1-S2-C3-C4 83°; C6-C7-N8-C9 -68°; N8-C9-C10-C11 177°; C13-C14-C15-O16 -130°; C14-C15-O16-H38 50°; S2 on C3 axial; N8 on C7 axial; C18 on C7 equatorial; C20 on C21 equatorial, 3.80
- 5: C1-S2-C3-C4 80°; C6-C7-N8-C9 -54°; N8-C9-C10-C11 178°; C13-C14-C15-O16 -5°; C14-C15-O16-H38 178°; S2 on C3 axial; N8 on C7 axial; C18 on C7 equatorial; C20 on C21 equatorial, 4.43

## CC[C@@H]1CC[C@@H](c2ccco2)CC1

- 1: C1-C2-C3-C4 -174°; C5-C6-C7-C8 -117°; C2 on C3 equatorial; C7 on C6 equatorial, 0.00
- 2: C1-C2-C3-C4 62°; C5-C6-C7-C8 -118°; C2 on C3 equatorial; C7 on C6 equatorial, 3.61
- 3: C1-C2-C3-C4 -175°; C5-C6-C7-C8 61°; C2 on C3 equatorial; C7 on C6 equatorial, 4.26
- 4: C1-C2-C3-C4 -58°; C5-C6-C7-C8 -115°, 25.60
- 5: C1-C2-C3-C4 -72°; C5-C6-C7-C8 -119°, 26.30

## CC(=O)CC[C@](O)(C#N)c1ccc(N)cc1

- 1: C1-C2-C4-C5 171°; C2-C4-C5-C6 86°; C4-C5-C6-O7 -57°; C5-C6-O7-H24 -24°; C5-C6-C10-C11 -109°; hydrogen bond O7-H···O3 1.92 Å, 0.00
- 2: C1-C2-C4-C5 177°; C2-C4-C5-C6 70°; C4-C5-C6-O7 -81°; C5-C6-O7-H24 26°; C5-C6-C10-C11 69°; hydrogen bond O7-H···O3 1.79 Å, 2.49
- 3: C1-C2-C4-C5 -148°; C2-C4-C5-C6 90°; C4-C5-C6-O7 -176°; C5-C6-O7-H24 172°; C5-C6-C10-C11 -67°, 4.47
- 4: C1-C2-C4-C5 178°; C2-C4-C5-C6 179°; C4-C5-C6-O7 178°; C5-C6-O7-H24 172°; C5-C6-C10-C11 -68°, 4.91
- 5: C1-C2-C4-C5 171°; C2-C4-C5-C6 174°; C4-C5-C6-O7 176°; C5-C6-O7-H24 172°; C5-C6-C10-C11 -66°, 4.99

## CCC[C@H](O)[C@H](O)OC(C)=O

- 1: C1-C2-C3-C4 60°; C2-C3-C4-O5 -176°; C3-C4-O5-H20 -65°; C3-C4-C6-O7 162°; C4-C6-O7-H22 -25°; hydrogen bond O5-H···O11 1.85 Å; hydrogen bond O7-H···O5 2.02 Å, 0.00
- 2: C1-C2-C3-C4 170°; C2-C3-C4-O5 -172°; C3-C4-O5-H20 -62°; C3-C4-C6-O7 50°; C4-C6-O7-H22 167°; hydrogen bond O7-H···O11 2.17 Å, 1.38
- 3: C1-C2-C3-C4 68°; C2-C3-C4-O5 -72°; C3-C4-O5-H20 -66°; C3-C4-C6-O7 58°; C4-C6-O7-H22 168°; hydrogen bond O7-H···O11 2.17 Å, 1.89
- 4: C1-C2-C3-C4 58°; C2-C3-C4-O5 -173°; C3-C4-O5-H20 -61°; C3-C4-C6-O7 50°; C4-C6-O7-H22 167°; hydrogen bond O7-H···O11 2.17 Å, 2.20
- 5: C1-C2-C3-C4 -175°; C2-C3-C4-O5 61°; C3-C4-O5-H20 65°; C3-C4-C6-O7 -51°; C4-C6-O7-H22 174°; hydrogen bond O7-H···O11 2.12 Å, 4.87

## CCC[C@H](O)[C@@H](O)OC(C)=O

- 1: C1-C2-C3-C4 -179°; C2-C3-C4-O5 -61°; C3-C4-O5-H20 -173°; C3-C4-C6-O7 177°; C4-C6-O7-H22 -170°; hydrogen bond O7-H···O11 2.17 Å, 0.00
- 2: C1-C2-C3-C4 -61°; C2-C3-C4-O5 -57°; C3-C4-O5-H20 -172°; C3-C4-C6-O7 176°; C4-C6-O7-H22 -170°; hydrogen bond O7-H···O11 2.17 Å, 1.37
- 3: C1-C2-C3-C4 -63°; C2-C3-C4-O5 74°; C3-C4-O5-H20 -176°; C3-C4-C6-O7 -178°; C4-C6-O7-H22 -170°; hydrogen bond O7-H···O11 2.17 Å, 8.55
- 4: C1-C2-C3-C4 86°; C2-C3-C4-O5 -60°; C3-C4-O5-H20 173°; C3-C4-C6-O7 90°; C4-C6-O7-H22 22°; hydrogen bond O5-H···O11 1.84 Å; hydrogen bond O7-H···O5 1.98 Å, 10.93
- 5: C1-C2-C3-C4 -62°; C2-C3-C4-O5 -63°; C3-C4-O5-H20 52°; C3-C4-C6-O7 -65°; C4-C6-O7-H22 -171°; hydrogen bond O7-H···O11 2.15 Å, 13.58